**Calculated proton affinity by substituent (gas phase, 298.15 K, ±0.6 kcal/mol)**

substituent	molecule	product	proton affinity (kcal/mol)
hydroxy	COCOC(=O)c1cccc(O)c1	COC[OH+]C(=O)c1cccc(O)c1	184.8
vinyl	C=Cc1cccc(C(=O)OCOC)c1	C=Cc1cccc(C(=O)[OH+]COC)c1	185.3
carbamoyl	COCOC(=O)c1cccc(C(N)=O)c1	COC[OH+]C(=O)c1cccc(C(N)=O)c1	185.3
phenyl	COCOC(=O)c1cccc(-c2ccccc2)c1	COC[OH+]C(=O)c1cccc(-c2ccccc2)c1	186.5
isopropyl	COCOC(=O)c1cccc(C(C)C)c1	COC[OH+]C(=O)c1cccc(C(C)C)c1	186.8
methoxy	COCOC(=O)c1cccc(OC)c1	COC[OH+]C(=O)c1cccc(OC)c1	186.9
tert-butyl	COCOC(=O)c1cccc(C(C)(C)C)c1	COC[OH+]C(=O)c1cccc(C(C)(C)C)c1	187.2
cyclopropyl	COCOC(=O)c1cccc(C2CC2)c1	COC[OH+]C(=O)c1cccc(C2CC2)c1	187.7
amino	COCOC(=O)c1cccc(N)c1	COC[OH+]C(=O)c1cccc(N)c1	188.2
hydroxymethyl	COCOC(=O)c1cccc(CO)c1	COC[OH+]C(=O)c1cccc(CO)c1	188.2
dimethylamino	COCOC(=O)c1cccc(N(C)C)c1	COC[OH+]C(=O)c1cccc(N(C)C)c1	192.2